## Computed geometry (gas phase, Å, at the energy minimum)

### O=[N+]([O-])c1nsnc1Cl, C2ClN3O2S

9
O=[N+]([O-])c1nsnc1Cl C2ClN3O2S
O -1.350 1.495 -0.978
N -0.188 1.129 -1.064
O 0.691 1.639 -1.731
C 0.166 -0.051 -0.281
N 0.963 -0.950 -0.796
S 1.115 -2.110 0.328
N 0.182 -1.473 1.498
C -0.292 -0.337 1.038
Cl -1.287 0.658 1.985

Rotational constants (GHz): 1.572, 1.250, 0.727

### O=[N+]([O-])c1nsnc1NCCO, C4H6N4O3S

18
O=[N+]([O-])c1nsnc1NCCO C4H6N4O3S
O -2.212 0.267 -1.405
N -2.417 1.386 -0.929
O -3.394 2.073 -1.146
C -1.390 1.892 -0.042
N -1.482 3.113 0.423
S -0.188 3.339 1.356
N 0.530 1.886 1.193
C -0.235 1.149 0.393
N 0.058 -0.132 0.099
C 1.352 -0.685 0.445
C 1.330 -2.172 0.197
O 1.011 -2.357 -1.175
H -0.428 -0.530 -0.688
H 1.556 -0.486 1.496
H 2.146 -0.220 -0.145
H 2.310 -2.591 0.435
H 0.578 -2.641 0.835
H 0.874 -3.290 -1.341

Rotational constants (GHz): 1.188, 0.580, 0.395